**Calculated reaction enthalpies from bond strengths (isolated molecules, 298.15 K, bond dissociation enthalpies in kcal/mol, ±0.5 kcal/mol)**

CC(C)(N)CCl + chlorine, ClCl -> dichloromethane, ClCCl + CC(C)(N)Cl
Broken: C-C in CC(C)(N)CCl 82.2, Cl-Cl in chlorine, ClCl 57.8
Formed: C-Cl in dichloromethane, ClCCl 78.8, C-Cl in CC(C)(N)Cl 83.4
ΔH = 140.0 - 162.2 = -22.2 kcal/mol

C=Cc1ccc(CCl)o1 + chlorine, ClCl -> C=Cc1ccc(C(Cl)Cl)o1 + hydrogen chloride, Cl
Broken: C-H in C=Cc1ccc(CCl)o1 82.7, Cl-Cl in chlorine, ClCl 57.8
Formed: C-Cl in C=Cc1ccc(C(Cl)Cl)o1 62.0, H-Cl in hydrogen chloride, Cl 103.0
ΔH = 140.5 - 165.0 = -24.5 kcal/mol

N#CCC=CC(=O)CCc1ccccc1 + hydrogen, [H][H] -> N#CCC=CC=O + ethylbenzene, CCc1ccccc1
Broken: C-C in N#CCC=CC(=O)CCc1ccccc1 85.4, H-H in hydrogen, [H][H] 104.1
Formed: C-H in N#CCC=CC=O 90.4, C-H in ethylbenzene, CCc1ccccc1 101.8
ΔH = 189.5 - 192.2 = -2.7 kcal/mol

CSCS(=O)(=O)NCC(C)C + hydrogen bromide, Br -> bromomethane, CBr + CCCNS(=O)(=O)CSC
Broken: C-C in CSCS(=O)(=O)NCC(C)C 89.1, Br-H in hydrogen bromide, Br 87.2
Formed: C-Br in bromomethane, CBr 70.2, C-H in CCCNS(=O)(=O)CSC 99.2
ΔH = 176.3 - 169.4 = 6.9 kcal/mol